## Bond dissociation enthalpies of N#CC(N)(CC(=O)O)C(N)=O, computed (isolated molecules, 298.15 K, ±0.5 kcal/mol)

bond: radicals formed | bond dissociation enthalpy (kcal/mol)
- N-H: N#CC(N)(CC(=O)O)C([NH])=O + hydrogen atom, [H] | 117.4
- O-H: N#CC(N)(CC([O])=O)C(N)=O + hydrogen atom, [H] | 112.5
- C-O: N#CC(N)(C[C]=O)C(N)=O + hydroxyl radical, [OH] | 110.9
- N-H: N#CC([NH])(CC(=O)O)C(N)=O + hydrogen atom, [H] | 104.2
- C-N: N#CC(N)([C]=O)CC(=O)O + amino radical, [NH2] | 103.7
- C-C: [C]#N + N[C](CC(=O)O)C(N)=O | 99.0
- C-H: N#CC(N)([CH]C(=O)O)C(N)=O + hydrogen atom, [H] | 98.0
- C-C: [CH2]C(N)(C#N)C(N)=O + O=[C]O | 95.0
- C-N: N#C[C](CC(=O)O)C(N)=O + amino radical, [NH2] | 75.7
- C-C: N#C[C](N)CC(=O)O + N[C]=O | 69.4
- C-C: N#C[C](N)C(N)=O + [CH2]C(=O)O | 61.3